## Geometry, computed (isolated molecules, Å, at the energy minimum)

### FC(F)[C@H]1OCC[C@H]2C[C@@H](F)CC[C@@H]21, C10H15F3O

29
C10H15F3O
F -1.3691 -1.8816 -2.3218
C -2.1845 -1.5578 -1.2877
F -3.0175 -0.5776 -1.7304
C -1.3927 -1.0717 -0.0887
O -0.9910 -2.2575 0.5704
C -0.3498 -1.9900 1.8077
C 0.8959 -1.1497 1.6122
C 0.5510 0.1356 0.8728
C 1.7854 0.9823 0.5857
C 1.4032 2.2475 -0.1471
F 2.5591 2.9701 -0.4405
C 0.6650 1.9490 -1.4312
C -0.5745 1.0993 -1.1585
C -0.1976 -0.1861 -0.4253
H -2.7788 -2.4341 -1.0370
H -2.0964 -0.5151 0.5478
H -1.0532 -1.4727 2.4730
H -0.1193 -2.9612 2.2389
H 1.6261 -1.7184 1.0316
H 1.3447 -0.9254 2.5823
H -0.1293 0.7211 1.5072
H 2.4816 0.4169 -0.0400
H 2.3031 1.2321 1.5133
H 0.7948 2.8878 0.4978
H 0.3939 2.8826 -1.9232
H 1.3437 1.4104 -2.0968
H -1.0747 0.8742 -2.0981
H -1.2871 1.6657 -0.5502
H 0.4678 -0.7759 -1.0640

Rotational constants (GHz): 1.010, 0.482, 0.358

### C#Cc1cncc(C(=O)O[C@H]2CCC[C@](NN)(OC)C2)c1, C15H19N3O3

40
C15H19N3O3
C -6.2379 2.8291 -2.9977
C -5.0439 2.7378 -2.8503
C -3.6294 2.6385 -2.6779
C -2.7813 3.6343 -3.1796
N -1.4567 3.6141 -3.0544
C -0.9147 2.5793 -2.4074
C -1.6671 1.5358 -1.8715
C -1.0517 0.3873 -1.1529
O -1.6898 -0.5452 -0.7253
O 0.2736 0.5127 -1.0430
C 0.9548 -0.5586 -0.3453
C 2.4032 -0.5219 -0.7788
C 3.1801 -1.6129 -0.0472
C 3.0374 -1.4711 1.4648
C 1.5766 -1.4464 1.9050
N 1.4112 -1.2464 3.3472
N 1.9872 -0.0168 3.7872
O 1.0892 -2.7447 1.6309
C -0.3156 -2.9252 1.7741
C 0.8163 -0.3594 1.1520
C -3.0485 1.5645 -2.0100
H -7.2891 2.9067 -3.1244
H -3.2058 4.4810 -3.7029
H 0.1615 2.5777 -2.3119
H 0.4931 -1.4982 -0.6481
H 2.8169 0.4613 -0.5396
H 2.4687 -0.6552 -1.8587
H 4.2326 -1.5683 -0.3274
H 2.8051 -2.5914 -0.3497
H 3.5034 -0.5393 1.7931
H 3.5313 -2.3006 1.9754
H 1.8504 -2.0410 3.8018
H 2.9444 -0.1454 4.0932
H 1.4484 0.3056 4.5773
H -0.8658 -2.4487 0.9610
H -0.4820 -3.9978 1.7360
H -0.6673 -2.5353 2.7282
H 1.2390 0.6058 1.4302
H -0.2310 -0.3651 1.4478
H -3.6469 0.7633 -1.6012

Rotational constants (GHz): 0.692, 0.131, 0.123

### COC(=O)CC(=O)OCCc1ccccc1, C12H14O4

30
C12H14O4
C -1.1413 -0.9368 2.4286
O -1.9022 -0.9888 1.2149
C -2.4859 0.1649 0.8682
O -2.4452 1.1712 1.5245
C -3.1994 0.0091 -0.4538
C -2.2561 -0.5035 -1.5148
O -2.4629 -1.4334 -2.2467
O -1.1386 0.2365 -1.5304
C -0.1134 -0.2151 -2.4279
C 1.1040 0.6496 -2.1749
C 1.6349 0.5076 -0.7737
C 1.3434 1.4595 0.2015
C 1.8294 1.3211 1.4975
C 2.6069 0.2196 1.8372
C 2.8911 -0.7446 0.8752
C 2.4094 -0.5978 -0.4204
H -1.7718 -0.6167 3.2536
H -0.3091 -0.2473 2.3138
H -0.7807 -1.9464 2.5865
H -4.0163 -0.7009 -0.3571
H -3.5865 0.9821 -0.7452
H 0.0890 -1.2665 -2.2264
H -0.4710 -0.1221 -3.4524
H 0.8462 1.6903 -2.3717
H 1.8704 0.3611 -2.8966
H 0.7299 2.3129 -0.0549
H 1.5977 2.0719 2.2400
H 2.9897 0.1128 2.8425
H 3.4951 -1.6040 1.1306
H 2.6433 -1.3462 -1.1677

Rotational constants (GHz): 0.705, 0.440, 0.328